**Calculated dissociation curves (isolated molecules, molecules kept rigid in the shapes that they have in contact, zero with the same shapes far apart, ±0.004 eV)**

NO (hydroxylamine) and CP (methylphosphine), H···P

{"distance_angstrom": 2.06, "interaction_energy_ev": -0.083}
{"distance_angstrom": 2.26, "interaction_energy_ev": -0.190}
{"distance_angstrom": 2.46, "interaction_energy_ev": -0.213}
{"distance_angstrom": 2.66, "interaction_energy_ev": -0.200}
{"distance_angstrom": 2.86, "interaction_energy_ev": -0.173}
{"distance_angstrom": 3.16, "interaction_energy_ev": -0.128}
{"distance_angstrom": 3.46, "interaction_energy_ev": -0.092}
{"distance_angstrom": 3.96, "interaction_energy_ev": -0.051}
{"distance_angstrom": 4.46, "interaction_energy_ev": -0.029}
{"distance_angstrom": 5.46, "interaction_energy_ev": -0.010}
{"distance_angstrom": 6.46, "interaction_energy_ev": -0.003}
{"distance_angstrom": 8.46, "interaction_energy_ev": -0.001}

C[S@@](=O)C=S and ClC(Cl)Cl (chloroform), S···Cl

{"distance_angstrom": 3.64, "interaction_energy_ev": -0.152}
{"distance_angstrom": 3.84, "interaction_energy_ev": -0.297}
{"distance_angstrom": 4.04, "interaction_energy_ev": -0.330}
{"distance_angstrom": 4.24, "interaction_energy_ev": -0.312}
{"distance_angstrom": 4.44, "interaction_energy_ev": -0.274}
{"distance_angstrom": 4.74, "interaction_energy_ev": -0.210}
{"distance_angstrom": 5.04, "interaction_energy_ev": -0.156}
{"distance_angstrom": 5.54, "interaction_energy_ev": -0.093}
{"distance_angstrom": 6.04, "interaction_energy_ev": -0.056}
{"distance_angstrom": 7.04, "interaction_energy_ev": -0.023}
{"distance_angstrom": 8.04, "interaction_energy_ev": -0.010}
{"distance_angstrom": 10.04, "interaction_energy_ev": -0.003}

CC[C@@H](S)Br and Nc1ccccc1 (aniline), Br···C

{"distance_angstrom": 3.20, "interaction_energy_ev": -0.161}
{"distance_angstrom": 3.40, "interaction_energy_ev": -0.256}
{"distance_angstrom": 3.60, "interaction_energy_ev": -0.278}
{"distance_angstrom": 3.80, "interaction_energy_ev": -0.265}
{"distance_angstrom": 4.00, "interaction_energy_ev": -0.236}
{"distance_angstrom": 4.30, "interaction_energy_ev": -0.187}
{"distance_angstrom": 4.60, "interaction_energy_ev": -0.144}
{"distance_angstrom": 5.10, "interaction_energy_ev": -0.091}
{"distance_angstrom": 5.60, "interaction_energy_ev": -0.059}
{"distance_angstrom": 6.60, "interaction_energy_ev": -0.028}
{"distance_angstrom": 7.60, "interaction_energy_ev": -0.015}
{"distance_angstrom": 9.60, "interaction_energy_ev": -0.005}

OCOB(O)O and C#N (hydrogen cyanide), H···N

{"distance_angstrom": 1.74, "interaction_energy_ev": -0.219}
{"distance_angstrom": 1.94, "interaction_energy_ev": -0.322}
{"distance_angstrom": 2.14, "interaction_energy_ev": -0.345}
{"distance_angstrom": 2.34, "interaction_energy_ev": -0.331}
{"distance_angstrom": 2.54, "interaction_energy_ev": -0.303}
{"distance_angstrom": 2.84, "interaction_energy_ev": -0.252}
{"distance_angstrom": 3.14, "interaction_energy_ev": -0.205}
{"distance_angstrom": 3.64, "interaction_energy_ev": -0.144}
{"distance_angstrom": 4.14, "interaction_energy_ev": -0.103}
{"distance_angstrom": 5.14, "interaction_energy_ev": -0.056}
{"distance_angstrom": 6.14, "interaction_energy_ev": -0.033}
{"distance_angstrom": 8.14, "interaction_energy_ev": -0.015}

CF (fluoromethane) and BrBr (bromine), F···Br

{"distance_angstrom": 2.43, "interaction_energy_ev": -0.022}
{"distance_angstrom": 2.63, "interaction_energy_ev": -0.107}
{"distance_angstrom": 2.83, "interaction_energy_ev": -0.126}
{"distance_angstrom": 3.03, "interaction_energy_ev": -0.117}
{"distance_angstrom": 3.23, "interaction_energy_ev": -0.100}
{"distance_angstrom": 3.53, "interaction_energy_ev": -0.073}
{"distance_angstrom": 3.83, "interaction_energy_ev": -0.052}
{"distance_angstrom": 4.33, "interaction_energy_ev": -0.030}
{"distance_angstrom": 4.83, "interaction_energy_ev": -0.018}
{"distance_angstrom": 5.83, "interaction_energy_ev": -0.006}
{"distance_angstrom": 6.83, "interaction_energy_ev": -0.002}
{"distance_angstrom": 8.83, "interaction_energy_ev": -0.001}

O=CC(=O)CCl and O=c1cc[nH]c(=O)[nH]1 (uracil), C···O

{"distance_angstrom": 2.24, "interaction_energy_ev": -0.230}
{"distance_angstrom": 2.44, "interaction_energy_ev": -0.384}
{"distance_angstrom": 2.64, "interaction_energy_ev": -0.420}
{"distance_angstrom": 2.84, "interaction_energy_ev": -0.398}
{"distance_angstrom": 3.04, "interaction_energy_ev": -0.351}
{"distance_angstrom": 3.34, "interaction_energy_ev": -0.272}
{"distance_angstrom": 3.64, "interaction_energy_ev": -0.203}
{"distance_angstrom": 4.14, "interaction_energy_ev": -0.120}
{"distance_angstrom": 4.64, "interaction_energy_ev": -0.071}
{"distance_angstrom": 5.64, "interaction_energy_ev": -0.025}
{"distance_angstrom": 6.64, "interaction_energy_ev": -0.010}
{"distance_angstrom": 8.64, "interaction_energy_ev": -0.002}